## Calculated interaction energies (gas phase, molecules kept rigid in the shapes that they have in contact, zero with the same shapes far apart, ±0.004 eV)

### CNC(C)=O (N-methylacetamide) and C1CO1 (ethylene oxide), H···O

{"distance_angstrom": 1.52, "energy_ev": -0.137}
{"distance_angstrom": 1.72, "energy_ev": -0.356}
{"distance_angstrom": 1.92, "energy_ev": -0.404}
{"distance_angstrom": 2.12, "energy_ev": -0.380}
{"distance_angstrom": 2.32, "energy_ev": -0.330}
{"distance_angstrom": 2.62, "energy_ev": -0.252}
{"distance_angstrom": 2.92, "energy_ev": -0.187}
{"distance_angstrom": 3.42, "energy_ev": -0.115}
{"distance_angstrom": 3.92, "energy_ev": -0.073}
{"distance_angstrom": 4.92, "energy_ev": -0.034}
{"distance_angstrom": 5.92, "energy_ev": -0.018}
{"distance_angstrom": 7.92, "energy_ev": -0.007}

### [C-]#N (cyanide) and c1ccncc1 (pyridine), N···C

{"distance_angstrom": 2.79, "energy_ev": -0.385}
{"distance_angstrom": 2.99, "energy_ev": -0.518}
{"distance_angstrom": 3.19, "energy_ev": -0.550}
{"distance_angstrom": 3.39, "energy_ev": -0.533}
{"distance_angstrom": 3.59, "energy_ev": -0.495}
{"distance_angstrom": 3.89, "energy_ev": -0.428}
{"distance_angstrom": 4.19, "energy_ev": -0.363}
{"distance_angstrom": 4.69, "energy_ev": -0.278}
{"distance_angstrom": 5.19, "energy_ev": -0.216}
{"distance_angstrom": 6.19, "energy_ev": -0.137}
{"distance_angstrom": 7.19, "energy_ev": -0.096}
{"distance_angstrom": 9.19, "energy_ev": -0.058}

### O/N=C/Br and C=C (ethylene), H···C

{"distance_angstrom": 1.98, "energy_ev": -0.084}
{"distance_angstrom": 2.18, "energy_ev": -0.172}
{"distance_angstrom": 2.38, "energy_ev": -0.192}
{"distance_angstrom": 2.58, "energy_ev": -0.181}
{"distance_angstrom": 2.78, "energy_ev": -0.158}
{"distance_angstrom": 3.08, "energy_ev": -0.119}
{"distance_angstrom": 3.38, "energy_ev": -0.087}
{"distance_angstrom": 3.88, "energy_ev": -0.050}
{"distance_angstrom": 4.38, "energy_ev": -0.030}
{"distance_angstrom": 5.38, "energy_ev": -0.012}
{"distance_angstrom": 6.38, "energy_ev": -0.005}
{"distance_angstrom": 8.38, "energy_ev": -0.001}